## Electron affinities of radicals (computed, isolated molecules, 298.15 K, ±0.019 eV)

radical: anion; electron affinity (eV)
[C]#COCc1nnsn1: [C-]#COCc1nnsn1; 2.875
NC[N]C(=S)NS: NC[N-]C(=S)NS; 3.234
NCNC(=S)[N]S: NCNC(=S)[N-]S; 2.756
NCNC(=S)N[S]: NCNC(=S)N[S-]; 2.596
[C]#CC(C)CCC: [C-]#CC(C)CCC; 2.926
[O]CC(Br)[N+](=O)[O-]: O=[N+]([O-])C(Br)C[O-]; 2.981